Proton affinities, computed (gas phase, 298.15 K, from a machine-learned potential, ±0.02 eV)

CCC1CCC(OC)CC1C:

ion formed: atom | proton affinity (eV)
CCC1CCC([OH+]C)CC1C: O | 8.756

CN(C)C1CC(CN)CCC1C(C)(C)C:

C[NH+](C)C1CC(CN)CCC1C(C)(C)C: N | 10.610
CN(C)C1CC(C[NH3+])CCC1C(C)(C)C: N | 9.652